# Computed bond lengths and angles (isolated molecules, atoms numbered as in the SMILES, hydrogens last)

## C#CC(=C)CO/C=C/Cc1ccccc1

bond,length (Å)
C1#C2,1.208
C2-C3,1.431
C3=C4,1.337
C3-C5,1.502
C5-O6,1.409
O6-C7,1.358
C7=C8,1.335
C8-C9,1.501
C9-C10,1.511
C10:C11,1.396
C11:C12,1.388
C12:C13,1.392
C13:C14,1.389
C14:C15,1.393
C15:C10,1.392

angle,value (degrees)
C1-C2-C3,177.0
C2-C3-C4,122.1
C2-C3-C5,114.2
C4-C3-C5,123.7
C3-C5-O6,109.6
C5-O6-C7,115.7
O6-C7-C8,127.9
C7-C8-C9,121.6
C8-C9-C10,112.2
C9-C10-C11,120.1
C9-C10-C15,121.2
C11-C10-C15,118.7
C10-C11-C12,120.7
C11-C12-C13,120.2

## C#CC(=C)CO/C=C\Cc1ccccc1

bond,length (Å)
C1#C2,1.208
C2-C3,1.430
C3=C4,1.337
C3-C5,1.510
C5-O6,1.410
O6-C7,1.366
C7=C8,1.332
C8-C9,1.503
C9-C10,1.510
C10:C11,1.394
C11:C12,1.391
C12:C13,1.390
C13:C14,1.391
C14:C15,1.390
C15:C10,1.395

angle,value (degrees)
C1-C2-C3,176.4
C2-C3-C4,122.3
C2-C3-C5,114.2
C4-C3-C5,123.4
C3-C5-O6,113.3
C5-O6-C7,114.7
O6-C7-C8,121.4
C7-C8-C9,123.6
C8-C9-C10,111.7
C9-C10-C11,121.0
C9-C10-C15,120.3
C11-C10-C15,118.7
C10-C11-C12,120.8
C11-C12-C13,120.1

## CN[C@@]1(B(O)O)C[C@@H](Cc2ccccc2)C[C@@H]1C(=O)O

bond,length (Å)
C1-N2,1.464
N2-C3,1.477
C3-B4,1.610
B4-O5,1.358
B4-O6,1.360
C3-C7,1.534
C7-C8,1.540
C8-C9,1.529
C9-C10,1.504
C10:C11,1.393
C11:C12,1.392
C12:C13,1.389
C13:C14,1.392
C14:C15,1.389
C8-C16,1.551
C16-C17,1.524
C17-C18,1.513
C18=O19,1.199
C18-O20,1.354
C17-C3,1.548
C15:C10,1.396

angle,value (degrees)
C1-N2-C3,114.2
N2-C3-B4,109.3
N2-C3-C7,115.4
N2-C3-C17,108.0
B4-C3-C7,112.0
B4-C3-C17,111.7
C7-C3-C17,100.2
C3-B4-O5,124.3
C3-B4-O6,117.6
O5-B4-O6,118.0
C3-C7-C8,105.0
C7-C8-C9,112.7
C7-C8-C16,105.5
C9-C8-C16,112.7

## CN[C@@]1(B(O)O)C[C@@H](Cc2ccccc2)C[C@H]1C(=O)O

bond,length (Å)
C1-N2,1.459
N2-C3,1.476
C3-B4,1.592
B4-O5,1.356
B4-O6,1.363
C3-C7,1.556
C7-C8,1.540
C8-C9,1.527
C9-C10,1.504
C10:C11,1.394
C11:C12,1.391
C12:C13,1.390
C13:C14,1.391
C14:C15,1.390
C8-C16,1.529
C16-C17,1.524
C17-C18,1.503
C18=O19,1.204
C18-O20,1.351
C17-C3,1.567
C15:C10,1.396

angle,value (degrees)
C1-N2-C3,118.3
N2-C3-B4,106.5
N2-C3-C7,114.7
N2-C3-C17,111.5
B4-C3-C7,113.6
B4-C3-C17,108.1
C7-C3-C17,102.4
C3-B4-O5,121.8
C3-B4-O6,118.4
O5-B4-O6,119.8
C3-C7-C8,108.1
C7-C8-C9,113.1
C7-C8-C16,104.4
C9-C8-C16,114.3

## CN[C@@]1(B(O)O)C[C@H](Cc2ccccc2)C[C@@H]1C(=O)O

bond,length (Å)
C1-N2,1.458
N2-C3,1.478
C3-B4,1.601
B4-O5,1.370
B4-O6,1.353
C3-C7,1.560
C7-C8,1.525
C8-C9,1.526
C9-C10,1.504
C10:C11,1.394
C11:C12,1.392
C12:C13,1.390
C13:C14,1.392
C14:C15,1.390
C8-C16,1.523
C16-C17,1.534
C17-C18,1.500
C18=O19,1.213
C18-O20,1.342
C17-C3,1.566
C15:C10,1.396

angle,value (degrees)
C1-N2-C3,112.4
N2-C3-B4,112.1
N2-C3-C7,107.8
N2-C3-C17,107.1
B4-C3-C7,104.4
B4-C3-C17,121.3
C7-C3-C17,103.0
C3-B4-O5,113.8
C3-B4-O6,127.9
O5-B4-O6,118.0
C3-C7-C8,106.7
C7-C8-C9,113.6
C7-C8-C16,101.8
C9-C8-C16,114.6

## CN[C@@]1(B(O)O)C[C@H](Cc2ccccc2)C[C@H]1C(=O)O

bond,length (Å)
C1-N2,1.456
N2-C3,1.477
C3-B4,1.604
B4-O5,1.363
B4-O6,1.352
C3-C7,1.537
C7-C8,1.528
C8-C9,1.537
C9-C10,1.505
C10:C11,1.397
C11:C12,1.391
C12:C13,1.391
C13:C14,1.390
C14:C15,1.391
C8-C16,1.542
C16-C17,1.541
C17-C18,1.505
C18=O19,1.205
C18-O20,1.345
C17-C3,1.560
C15:C10,1.396

angle,value (degrees)
C1-N2-C3,115.2
N2-C3-B4,107.6
N2-C3-C7,114.4
N2-C3-C17,107.9
B4-C3-C7,115.1
B4-C3-C17,112.1
C7-C3-C17,99.5
C3-B4-O5,123.5
C3-B4-O6,119.1
O5-B4-O6,117.4
C3-C7-C8,104.7
C7-C8-C9,115.1
C7-C8-C16,103.8
C9-C8-C16,115.1